Calculated bond dissociation enthalpy by substituent (gas phase, 298.15 K, from a machine-learned potential, ±2 kJ/mol)

substituent      molecule                        product                                 bond dissociation enthalpy (kJ/mol)
methyl           CC(N)NC(=O)c1ccccc1             CC(N)NC(=O)c1c[c]ccc1 + [H]             472.0
methylsulfonyl   CS(=O)(=O)C(N)NC(=O)c1ccccc1    CS(=O)(=O)C(N)NC(=O)c1c[c]ccc1 + [H]    472.9
vinyl            C=CC(N)NC(=O)c1ccccc1           C=CC(N)NC(=O)c1c[c]ccc1 + [H]           472.1
ethynyl          C#CC(N)NC(=O)c1ccccc1           C#CC(N)NC(=O)c1c[c]ccc1 + [H]           472.5
benzyl           NC(Cc1ccccc1)NC(=O)c1ccccc1     NC(Cc1ccccc1)NC(=O)c1c[c]ccc1 + [H]     471.4
methylthio       CSC(N)NC(=O)c1ccccc1            CSC(N)NC(=O)c1c[c]ccc1 + [H]            472.0
amino            NC(N)NC(=O)c1ccccc1             NC(N)NC(=O)c1c[c]ccc1 + [H]             471.9
acetoxy          CC(=O)OC(N)NC(=O)c1ccccc1       CC(=O)OC(N)NC(=O)c1c[c]ccc1 + [H]       472.3
phenyl           NC(NC(=O)c1ccccc1)c1ccccc1      NC(NC(=O)c1c[c]ccc1)c1ccccc1 + [H]      472.8
H                NCNC(=O)c1ccccc1                NCNC(=O)c1c[c]ccc1 + [H]                472.2
carboxy          NC(NC(=O)c1ccccc1)C(=O)O        NC(NC(=O)c1c[c]ccc1)C(=O)O + [H]        473.0
nitro            NC(NC(=O)c1ccccc1)[N+](=O)[O-]  NC(NC(=O)c1c[c]ccc1)[N+](=O)[O-] + [H]  473.2
carbamoyl        NC(=O)C(N)NC(=O)c1ccccc1        NC(=O)C(N)NC(=O)c1c[c]ccc1 + [H]        471.9
cyclopropyl      NC(NC(=O)c1ccccc1)C1CC1         NC(NC(=O)c1c[c]ccc1)C1CC1 + [H]         471.7
acetyl           CC(=O)C(N)NC(=O)c1ccccc1        CC(=O)C(N)NC(=O)c1c[c]ccc1 + [H]        471.9
aminomethyl      NCC(N)NC(=O)c1ccccc1            NCC(N)NC(=O)c1c[c]ccc1 + [H]            471.6
dimethylamino    CN(C)C(N)NC(=O)c1ccccc1         CN(C)C(N)NC(=O)c1c[c]ccc1 + [H]         472.0
trifluoromethyl  NC(NC(=O)c1ccccc1)C(F)(F)F      NC(NC(=O)c1c[c]ccc1)C(F)(F)F + [H]      472.7
methoxycarbonyl  COC(=O)C(N)NC(=O)c1ccccc1       COC(=O)C(N)NC(=O)c1c[c]ccc1 + [H]       471.9
methoxy          COC(N)NC(=O)c1ccccc1            COC(N)NC(=O)c1c[c]ccc1 + [H]            472.0

substituent     molecule                product                          bond dissociation enthalpy (kJ/mol)
phenyl          C#CCNC(=O)Cc1ccccc1     C#C[CH]NC(=O)Cc1ccccc1 + [H]     343.3
cyclopropyl     C#CCNC(=O)CC1CC1        C#C[CH]NC(=O)CC1CC1 + [H]        342.9
methyl          C#CCNC(=O)CC            C#C[CH]NC(=O)CC + [H]            343.3
amino           C#CCNC(=O)CN            C#C[CH]NC(=O)CN + [H]            341.2
methylsulfonyl  C#CCNC(=O)CS(C)(=O)=O   C#C[CH]NC(=O)CS(C)(=O)=O + [H]   347.1
chloro          C#CCNC(=O)CCl           C#C[CH]NC(=O)CCl + [H]           345.1
aminomethyl     C#CCNC(=O)CCN           C#C[CH]NC(=O)CCN + [H]           340.5
fluoro          C#CCNC(=O)CF            C#C[CH]NC(=O)CF + [H]            345.0
acetamido       C#CCNC(=O)CNC(C)=O      C#C[CH]NC(=O)CNC(C)=O + [H]      342.5
H               C#CCNC(C)=O             C#C[CH]NC(C)=O + [H]             344.1
difluoromethyl  C#CCNC(=O)CC(F)F        C#C[CH]NC(=O)CC(F)F + [H]        346.5
peroxycarboxy   C#CCNC(=O)CC(=O)OO      C#C[CH]NC(=O)CC(=O)OO + [H]      345.0
formyl          C#CCNC(=O)CC=O          C#C[CH]NC(=O)CC=O + [H]          343.6
methoxy         C#CCNC(=O)COC           C#C[CH]NC(=O)COC + [H]           342.3
acetoxy         C#CCNC(=O)COC(C)=O      C#C[CH]NC(=O)COC(C)=O + [H]      345.0
tert-butyl      C#CCNC(=O)CC(C)(C)C     C#C[CH]NC(=O)CC(C)(C)C + [H]     342.8
4-aminophenyl   C#CCNC(=O)Cc1ccc(N)cc1  C#C[CH]NC(=O)Cc1ccc(N)cc1 + [H]  342.0
bromo           C#CCNC(=O)CBr           C#C[CH]NC(=O)CBr + [H]           345.4
methylthio      C#CCNC(=O)CSC           C#C[CH]NC(=O)CSC + [H]           343.8
isopropyl       C#CCNC(=O)CC(C)C        C#C[CH]NC(=O)CC(C)C + [H]        343.4

substituent      molecule                         product                                  bond dissociation enthalpy (kJ/mol)
acetyl           CCC(NC(=O)c1ccccc1)C(C)=O        CC[C](NC(=O)c1ccccc1)C(C)=O + [H]        342.0
aminomethyl      CCC(CN)NC(=O)c1ccccc1            CC[C](CN)NC(=O)c1ccccc1 + [H]            387.2
ethyl            CCC(CC)NC(=O)c1ccccc1            CC[C](CC)NC(=O)c1ccccc1 + [H]            395.9
amino            CCC(N)NC(=O)c1ccccc1             CC[C](N)NC(=O)c1ccccc1 + [H]             388.6
mercapto         CCC(S)NC(=O)c1ccccc1             CC[C](S)NC(=O)c1ccccc1 + [H]             389.0
formyl           CCC(C=O)NC(=O)c1ccccc1           CC[C](C=O)NC(=O)c1ccccc1 + [H]           331.4
methylsulfonyl   CCC(NC(=O)c1ccccc1)S(C)(=O)=O    CC[C](NC(=O)c1ccccc1)S(C)(=O)=O + [H]    388.8
methoxycarbonyl  CCC(NC(=O)c1ccccc1)C(=O)OC       CC[C](NC(=O)c1ccccc1)C(=O)OC + [H]       354.1
nitro            CCC(NC(=O)c1ccccc1)[N+](=O)[O-]  CC[C](NC(=O)c1ccccc1)[N+](=O)[O-] + [H]  361.7
acetoxy          CCC(NC(=O)c1ccccc1)OC(C)=O       CC[C](NC(=O)c1ccccc1)OC(C)=O + [H]       415.1
ethynyl          C#CC(CC)NC(=O)c1ccccc1           C#C[C](CC)NC(=O)c1ccccc1 + [H]           352.4
trifluoromethyl  CCC(NC(=O)c1ccccc1)C(F)(F)F      CC[C](NC(=O)c1ccccc1)C(F)(F)F + [H]      398.1
phenyl           CCC(NC(=O)c1ccccc1)c1ccccc1      CC[C](NC(=O)c1ccccc1)c1ccccc1 + [H]      356.0
chloro           CCC(Cl)NC(=O)c1ccccc1            CC[C](Cl)NC(=O)c1ccccc1 + [H]            397.7
acetamido        CCC(NC(C)=O)NC(=O)c1ccccc1       CC[C](NC(C)=O)NC(=O)c1ccccc1 + [H]       382.1
hydroxy          CCC(O)NC(=O)c1ccccc1             CC[C](O)NC(=O)c1ccccc1 + [H]             385.4
vinyl            C=CC(CC)NC(=O)c1ccccc1           C=C[C](CC)NC(=O)c1ccccc1 + [H]           340.9
methylthio       CCC(NC(=O)c1ccccc1)SC            CC[C](NC(=O)c1ccccc1)SC + [H]            387.9
dimethylamino    CCC(NC(=O)c1ccccc1)N(C)C         CC[C](NC(=O)c1ccccc1)N(C)C + [H]         391.3
methyl           CCC(C)NC(=O)c1ccccc1             CC[C](C)NC(=O)c1ccccc1 + [H]             395.8